# Effects of one substituent (calculated, gas phase, 298.15 K, ±0.02 eV)

## Bond dissociation enthalpy

substituent	molecule	product	bond dissociation enthalpy (eV)
H	CN1CCCCC1	CN1C[CH]CCC1 + [H]	4.350
ethyl	CCC1CCN(C)CC1	CCC1[CH]CN(C)CC1 + [H]	4.355
methyl	CC1CCN(C)CC1	CC1[CH]CN(C)CC1 + [H]	4.361
methylthio	CSC1CCN(C)CC1	CSC1[CH]CN(C)CC1 + [H]	4.362
vinyl	C=CC1CCN(C)CC1	C=CC1[CH]CN(C)CC1 + [H]	4.368
hydroxy	CN1CCC(O)CC1	CN1C[CH]C(O)CC1 + [H]	4.372
carboxy	CN1CCC(C(=O)O)CC1	CN1C[CH]C(C(=O)O)CC1 + [H]	4.382
trifluoromethyl	CN1CCC(C(F)(F)F)CC1	CN1C[CH]C(C(F)(F)F)CC1 + [H]	4.398

substituent	molecule	product	bond dissociation enthalpy (eV)
acetyl	C#CCNC(=O)C(N)C(C)=O	C#C[CH]NC(=O)C(N)C(C)=O + [H]	3.543
amino	C#CCNC(=O)C(N)N	C#C[CH]NC(=O)C(N)N + [H]	3.544
dimethylamino	C#CCNC(=O)C(N)N(C)C	C#C[CH]NC(=O)C(N)N(C)C + [H]	3.551
mercapto	C#CCNC(=O)C(N)S	C#C[CH]NC(=O)C(N)S + [H]	3.559
acetamido	C#CCNC(=O)C(N)NC(C)=O	C#C[CH]NC(=O)C(N)NC(C)=O + [H]	3.559
trifluoromethyl	C#CCNC(=O)C(N)C(F)(F)F	C#C[CH]NC(=O)C(N)C(F)(F)F + [H]	3.561
fluoro	C#CCNC(=O)C(N)F	C#C[CH]NC(=O)C(N)F + [H]	3.575
methylthio	C#CCNC(=O)C(N)SC	C#C[CH]NC(=O)C(N)SC + [H]	3.594

## Hydrolysis of the C(=O)-O bond with O

substituent	molecule	product	reaction enthalpy (eV)
nitro	O=C(COS(=O)(=O)O)OC[N+](=O)[O-]	O=C(O)COS(=O)(=O)O + O=[N+]([O-])CO	-0.076
fluoro	O=C(COS(=O)(=O)O)OCF	O=C(O)COS(=O)(=O)O + OCF	-0.033
methylsulfonyl	CS(=O)(=O)COC(=O)COS(=O)(=O)O	CS(=O)(=O)CO + O=C(O)COS(=O)(=O)O	0.014
cyano	N#CCOC(=O)COS(=O)(=O)O	N#CCO + O=C(O)COS(=O)(=O)O	0.040
benzyl	O=C(COS(=O)(=O)O)OCCc1ccccc1	O=C(O)COS(=O)(=O)O + OCCc1ccccc1	0.217
phenyl	O=C(COS(=O)(=O)O)OCc1ccccc1	O=C(O)COS(=O)(=O)O + OCc1ccccc1	0.247
H	COC(=O)COS(=O)(=O)O	CO + O=C(O)COS(=O)(=O)O	0.262
methyl	CCOC(=O)COS(=O)(=O)O	CCO + O=C(O)COS(=O)(=O)O	0.273